Proton affinities (calculated, gas phase, 298.15 K, from a machine-learned potential, ±2 kJ/mol)

**OCCc1cccc(Br)c1**

ion formed            atom  proton affinity (kJ/mol)
[OH2+]CCc1cccc(Br)c1  O     800

**CC(=O)c1cc(Cc2ccccc2)oc1[N+](=O)[O-]**

ion formed                                atom  proton affinity (kJ/mol)
CC(=[OH+])c1cc(Cc2ccccc2)oc1[N+](=O)[O-]  O     880